**Reaction enthalpies from bond strengths, calculated (isolated molecules, 298.15 K, bond dissociation enthalpies in kcal/mol, machine-learned potential, ±0.4 kcal/mol)**

CC#CF + C (methane) → CC (ethane) + C#CF (fluoroacetylene)
Broken: C-C in CC#CF 124.8, C-H in C (methane) 104.7
Formed: C-C in CC (ethane) 90.0, C-H in C#CF (fluoroacetylene) 133.0
ΔH = 229.5 - 223.0 = 6.5 kcal/mol